Reaction enthalpies from bond strengths (computed, isolated molecules, 298.15 K, bond dissociation enthalpies in kcal/mol, ±0.5 kcal/mol)

Oc1ccnnn1 + C (methane) -> CO (methanol) + c1cnnnc1; broken O-C in Oc1ccnnn1 115.7, C-H in C (methane) 104.7; formed O-C in CO (methanol) 91.8, C-H in c1cnnnc1 107.3; ΔH 220.4 - 199.1 = 21.3 kcal/mol

Oc1cnc(Br)cc1Cl + N (ammonia) -> NBr + Oc1cnccc1Cl; broken Br-C in Oc1cnc(Br)cc1Cl 77.6, N-H in N (ammonia) 107.2; formed Br-N in NBr 52.1, C-H in Oc1cnccc1Cl 108.6; ΔH 184.8 - 160.7 = 24.1 kcal/mol